Reaction enthalpies from bond strengths (computed, isolated molecules, 298.15 K, bond dissociation enthalpies in kJ/mol, from a machine-learned potential, ±2 kJ/mol)

CC(=O)OC1CC(C2CC2)OC1=O + OO -> OC1CC1 + CC(=O)OC1CC(O)OC1=O: ΔH -230.3 kJ/mol
  broken: C-C in CC(=O)OC1CC(C2CC2)OC1=O 415.9, O-O in OO 209.5
  formed: C-O in OC1CC1 429.6, C-O in CC(=O)OC1CC(O)OC1=O 426.1

N#CC(N)Cc1ccc(Cl)cc1 + Cl -> N#CC(N)Cc1ccc(Cl)c(Cl)c1 + [H][H]: ΔH 72.3 kJ/mol
  broken: C-H in N#CC(N)Cc1ccc(Cl)cc1 479.7, Cl-H in Cl 431.1
  formed: C-Cl in N#CC(N)Cc1ccc(Cl)c(Cl)c1 403.1, H-H in [H][H] 435.4